Relaxed molecules: computed positions (Å); atoms in the order of the SMILES, hydrogens last

22
C8H11NO2
C -4.028 -0.828 0.439
C -2.770 -0.362 0.354
C -2.488 1.095 0.582
C -1.715 -1.321 0.039
C -0.383 -1.167 -0.122
C 0.405 0.042 -0.029
N 1.667 -0.057 -0.243
O 2.249 1.219 -0.109
C 3.603 1.242 -0.341
C 4.275 -0.053 -0.678
O 4.147 2.304 -0.251
H -4.855 -0.173 0.670
H -4.248 -1.874 0.280
H -3.411 1.622 0.809
H -1.801 1.239 1.416
H -2.045 1.556 -0.301
H -2.080 -2.334 -0.086
H 0.196 -2.050 -0.359
H -0.023 1.007 0.206
H 3.833 -0.492 -1.568
H 5.328 0.156 -0.835
H 4.142 -0.769 0.129

Bonds of each atom but hydrogen, with their lengths:
C1: C2 1.344, H12 1.080, H13 1.081
C2: C1 1.344, C3 1.501, C4 1.460
C3: C2 1.501, H14 1.087, H15 1.090, H16 1.090
C4: C2 1.460, C5 1.351, H17 1.084
C5: C4 1.351, C6 1.446, H18 1.082
C6: C5 1.446, N7 1.284, H19 1.081
N7: C6 1.284, O8 1.409
O8: N7 1.409, C9 1.374
C9: O8 1.374, C10 1.497, O11 1.197
C10: C9 1.497, H20 1.086, H21 1.085, H22 1.087
O11: C9 1.197

Double bonds: C1=C2, C4=C5, C6=N7, C9=O11

C4=C5 Z: C2 and C6 on the same side
C6=N7 E: C5 and O8 on opposite sides

SMILES: C=C(C)/C=C\C=N\OC(C)=O

---

21
C6H11FOS2
C 1.772 -0.677 -1.508
C 0.399 -0.956 -0.962
O 0.229 -1.555 0.080
C -0.769 -0.515 -1.824
C -2.048 -0.302 -1.038
S -2.210 1.369 -0.330
S -0.369 1.767 0.424
C -0.377 0.842 1.990
C 1.031 0.702 2.505
F 1.565 1.953 2.786
H 1.847 -1.037 -2.535
H 2.525 -1.153 -0.890
H 1.931 0.402 -1.527
H -0.918 -1.325 -2.547
H -0.498 0.372 -2.395
H -2.924 -0.388 -1.680
H -2.123 -1.044 -0.246
H -0.766 -0.155 1.790
H -1.010 1.357 2.710
H 1.674 0.220 1.771
H 1.038 0.124 3.429

Bonds of each atom but hydrogen, with their lengths:
C1: C2 1.504, H11 1.091, H12 1.084, H13 1.091
C2: C1 1.504, O3 1.214, C4 1.517
O3: C2 1.214
C4: C2 1.517, C5 1.516, H14 1.096, H15 1.089
C5: C4 1.516, S6 1.822, H16 1.089, H17 1.088
S6: C5 1.822, S7 2.029
S7: S6 2.029, C8 1.819
C8: S7 1.819, C9 1.506, H18 1.089, H19 1.088
C9: C8 1.506, F10 1.389, H20 1.088, H21 1.090
F10: C9 1.389

Double bond: C2=O3

SMILES: CC(=O)CCSSCCF